Calculated reaction enthalpies from bond strengths (gas phase, 298.15 K, bond dissociation enthalpies in kcal/mol, machine-learned potential, ±0.5 kcal/mol)

CC=CC(=O)CN + hydrogen sulfide, S → NCC(=O)C=CCS + hydrogen, [H][H]; broken C-H in CC=CC(=O)CN 84.9, S-H in hydrogen sulfide, S 90.9; formed C-S in NCC(=O)C=CCS 57.2, H-H in hydrogen, [H][H] 104.1; ΔH 175.8 - 161.3 = 14.5 kcal/mol

C=CCC(O)CC(F)(F)F + hydrogen chloride, Cl → FC(F)(F)CCl + C=CCCO; broken C-C in C=CCC(O)CC(F)(F)F 88.6, Cl-H in hydrogen chloride, Cl 103.0; formed C-Cl in FC(F)(F)CCl 82.6, C-H in C=CCCO 94.8; ΔH 191.6 - 177.4 = 14.2 kcal/mol